Geometry (calculated, gas phase, Å, at the energy minimum)

42
C14H18N8OS
H -1.065 2.190 0.029
H -2.942 0.317 -2.696
O -2.878 0.638 -0.260
N -2.083 -0.164 3.122
H 0.283 -0.355 -0.851
C 0.747 -0.410 1.901
N -3.229 0.314 3.466
N 2.237 -3.599 -1.634
H -1.764 2.495 -2.163
C -1.816 -0.083 -0.954
H 0.626 2.153 -3.312
N 0.166 1.668 -2.557
H 2.462 1.176 3.414
H 0.592 3.284 -1.227
C 0.643 2.189 -1.283
H -1.492 1.905 -3.791
C 1.478 -3.071 0.474
C -1.813 -0.107 1.790
C 2.777 -2.383 -1.704
C -1.282 1.699 -2.742
H 0.963 -3.433 1.355
S -4.094 0.869 2.122
N 1.591 -3.943 -0.520
C -0.477 0.135 -0.243
H -0.160 0.420 3.505
C -1.890 0.342 -2.406
H 3.301 -2.173 -2.626
N 1.846 0.487 3.829
N 0.712 0.391 2.999
H 2.348 -0.394 3.755
H -1.364 -0.410 -2.994
C 2.691 -1.425 -0.700
H -0.645 -1.657 0.931
H 3.145 -0.450 -0.810
C -0.552 -0.586 1.128
C -2.838 0.448 1.059
C 1.985 -1.761 0.442
H 1.693 1.907 -1.188
H 0.444 1.794 0.801
H -2.081 -1.142 -0.886
C -0.142 1.625 -0.103
N 1.876 -0.900 1.527
SMILES: NN/C(=N/c1ccnnc1)[C@H]1c2nnsc2O[C@H]2CCNCC[C@@H]12